## Bond strengths of CP(C)C(CO)Cc1cccs1 (calculated, gas phase, 298.15 K, ±2 kJ/mol)

bond: radicals formed | bond dissociation enthalpy (kJ/mol)
C-P: [CH3] + C[P]C(CO)Cc1cccs1 | 309.5
C-P: C[P]C + OC[CH]Cc1cccs1 | 298.2
C-C: CP(C)[CH]Cc1cccs1 + [CH2]O | 338.0
C-O: [CH2]C(Cc1cccs1)P(C)C + [OH] | 385.8
C-C: CP(C)[CH]CO + [CH2]c1cccs1 | 289.9
C-C: [CH2]C(CO)P(C)C + [c]1cccs1 | 441.6
C-H: [CH2]P(C)C(CO)Cc1cccs1 + [H] | 409.6
C-H: CP(C)[C](CO)Cc1cccs1 + [H] | 390.5
C-H: CP(C)C([CH]O)Cc1cccs1 + [H] | 390.6
O-H: CP(C)C(C[O])Cc1cccs1 + [H] | 435.6
C-H: CP(C)C([CH]c1cccs1)CO + [H] | 342.1
C-H: CP(C)C(CO)Cc1[c]ccs1 + [H] | 480.5
C-H: CP(C)C(CO)Cc1c[c]cs1 + [H] | 480.6
C-H: CP(C)C(CO)Cc1cc[c]s1 + [H] | 490.1